## Deprotonation enthalpies (computed, gas phase, 298.15 K, ±0.6 kcal/mol)

### NC(=O)c1ccc2cccnc2c1

{"ion_formed": "[NH-]C(=O)c1ccc2cccnc2c1", "atom": "N", "deprotonation_enthalpy_kcal_per_mol": 351.2}

### COC(=O)C1CC(C#N)CO1

{"ion_formed": "COC(=O)C1C[C-](C#N)CO1", "atom": "C", "deprotonation_enthalpy_kcal_per_mol": 362.1}
{"ion_formed": "COC(=O)[C-]1CC(C#N)CO1", "atom": "C", "deprotonation_enthalpy_kcal_per_mol": 364.1}

### CC(=O)NC1CCC(=O)C(CN)C1

{"ion_formed": "CC(=O)[N-]C1CCC(=O)C(CN)C1", "atom": "N", "deprotonation_enthalpy_kcal_per_mol": 350.1}
{"ion_formed": "CC(=O)NC1CCC(=O)[C-](CN)C1", "atom": "C", "deprotonation_enthalpy_kcal_per_mol": 357.8}
{"ion_formed": "CC(=O)NC1C[CH-]C(=O)C(CN)C1", "atom": "C", "deprotonation_enthalpy_kcal_per_mol": 361.7}
{"ion_formed": "[CH2-]C(=O)NC1CCC(=O)C(CN)C1", "atom": "C", "deprotonation_enthalpy_kcal_per_mol": 370.5}

### O=C(C=CCCc1ccccc1)CO

{"ion_formed": "O=C(C=CCCc1ccccc1)[CH-]O", "atom": "C", "deprotonation_enthalpy_kcal_per_mol": 351.6}
{"ion_formed": "O=C(C=CCCc1ccccc1)C[O-]", "atom": "O", "deprotonation_enthalpy_kcal_per_mol": 363.8}

### CSCNC(=O)C(N)c1ccccc1

{"ion_formed": "CSC[N-]C(=O)C(N)c1ccccc1", "atom": "N", "deprotonation_enthalpy_kcal_per_mol": 346.5}
{"ion_formed": "CSCNC(=O)[C-](N)c1ccccc1", "atom": "C", "deprotonation_enthalpy_kcal_per_mol": 355.6}
{"ion_formed": "CSCNC(=O)C([NH-])c1ccccc1", "atom": "N", "deprotonation_enthalpy_kcal_per_mol": 369.4}